# Geometry of COC/C=C\[C@@H](C=O)c1ccco1, C10H12O3, computed (isolated molecules, Å, at the energy minimum)

25
C10H12O3
H -3.6571 1.2948 -0.9833
O 1.5211 -1.5822 1.6657
C -0.2221 -0.3420 -2.0303
H -3.2356 1.0350 -2.6909
C 2.2332 0.5274 1.7964
H 0.1655 1.7698 -2.1057
C -1.1720 -0.3563 1.2746
H -1.1926 0.1596 2.2514
H -0.1690 -0.9937 -2.8935
H 2.9765 -2.5190 2.7987
C 1.2829 -0.2943 1.2840
H 0.0274 1.0094 0.2421
H 4.0088 -0.0068 3.0825
C 0.0734 -0.0629 0.4450
C 0.0979 -0.8432 -0.8372
H -2.8512 -0.2086 -1.4687
O -1.6929 1.5164 -1.3962
H 2.2909 1.5919 1.6529
C 3.1296 -0.3062 2.5412
H -0.9892 1.1947 -3.3063
O -2.0703 -1.0781 0.9298
C 2.6505 -1.5667 2.4247
C -0.6653 1.0812 -2.2667
C -2.9221 0.8640 -1.6564
H 0.3815 -1.8843 -0.7538

Rotational constants (GHz): 1.688, 0.451, 0.415